Distorted molecules, computed positions (Å) and forces (eV/Å, ±0.009). Atoms in the order of the SMILES, hydrogens last

**C=C(F)/C=C\c1ccc(C#N)cc1**

Energy above the relaxed shape: 0.328 eV

atom x y z Fx Fy Fz
C1 1.342 2.747 2.658 1.227 0.303 -0.168
C2 0.776 1.895 1.808 -0.938 0.575 1.777
F3 1.205 1.889 0.579 0.393 -0.357 -1.721
C4 -0.391 1.102 2.153 0.586 -0.310 -0.604
C5 -0.992 0.160 1.426 -0.452 -1.007 -0.515
C6 -0.628 -0.447 0.127 0.743 0.717 -0.287
C7 0.705 -0.758 -0.234 -1.164 0.472 1.672
C8 0.964 -1.316 -1.451 1.215 0.266 0.728
C9 -0.026 -1.535 -2.344 -0.302 -1.071 -1.615
C10 0.285 -2.145 -3.622 -0.612 1.112 1.901
N11 0.506 -2.553 -4.666 0.402 -0.786 -1.624
C12 -1.323 -1.248 -2.007 -2.196 -0.272 -2.275
C13 -1.634 -0.675 -0.818 -0.445 0.223 1.530
H14 1.063 2.796 3.691 -0.215 0.028 0.171
H15 2.216 3.312 2.310 -0.537 -0.162 0.282
H16 -0.796 1.283 3.119 -0.176 0.351 0.588
H17 -1.890 -0.296 1.838 0.050 0.212 0.118
H18 1.463 -0.583 0.524 0.088 -0.138 -0.397
H19 1.948 -1.578 -1.707 1.140 -0.256 -0.258
H20 -2.130 -1.444 -2.763 0.891 0.198 0.885
H21 -2.665 -0.430 -0.557 0.302 -0.099 -0.188

**N#CC[C@@H]1CN1[N+](=O)[O-]**

Energy above the relaxed shape: 0.406 eV

atom x y z Fx Fy Fz
N1 -2.613 2.040 1.367 -0.806 0.359 0.177
C2 -1.569 1.562 1.370 0.000 0.074 -0.507
C3 -0.277 0.950 1.226 0.031 -2.106 0.656
C4 -0.078 0.301 -0.131 -0.058 -2.208 1.851
C5 -0.550 -1.100 -0.375 -0.496 -1.032 -1.656
N6 0.879 -0.840 -0.148 -0.861 0.303 0.809
N7 1.720 -0.878 -1.300 -0.764 2.956 1.668
O8 1.685 -1.817 -1.983 -0.113 -3.388 -1.983
O9 2.392 0.112 -1.439 0.894 0.790 -0.088
H10 0.479 1.660 1.404 0.990 0.938 0.239
H11 -0.202 0.171 2.041 0.125 0.662 -0.944
H12 -0.041 0.913 -0.959 0.076 1.305 -1.558
H13 -0.818 -1.391 -1.468 0.403 0.601 2.118
H14 -1.055 -1.714 0.411 0.581 0.746 -0.780

**N#CC(=O)/C=C/[C@@H](N)O**

Energy above the relaxed shape: 4.639 eV

atom x y z Fx Fy Fz
N1 -0.404 -0.120 -3.642 1.810 -2.238 2.474
C2 0.137 -0.818 -2.834 -1.938 2.790 -2.832
C3 0.621 -1.616 -1.709 -0.808 -0.115 1.052
O4 0.879 -2.788 -1.928 0.320 0.774 0.750
C5 0.580 -0.866 -0.371 -1.389 -0.327 -1.487
C6 -0.046 0.395 -0.235 8.556 -11.241 12.235
C7 0.363 0.896 1.114 -8.178 1.733 -0.129
N8 -1.223 1.189 1.631 2.612 0.187 1.157
O9 0.841 0.186 2.082 0.182 -2.864 5.907
H10 0.922 -1.463 0.496 -0.046 0.697 -0.610
H11 -0.224 0.823 -0.971 -3.512 7.781 -11.338
H12 0.587 1.872 1.253 1.518 3.235 -0.872
H13 -1.852 0.436 1.498 -0.568 -0.720 -0.692
H14 -1.493 2.034 1.200 -0.917 0.805 -0.573
H15 0.250 0.396 3.101 2.358 -0.495 -5.041

**CC(=O)N[C@@H](C(=O)O)[N+](=O)[O-]**

Energy above the relaxed shape: 6.290 eV

atom x y z Fx Fy Fz
C1 -0.926 -2.841 0.164 3.787 7.105 -7.586
C2 -0.348 -1.513 0.634 -2.014 0.497 5.642
O3 -0.382 -1.025 1.828 0.156 -2.408 -2.959
N4 0.051 -0.743 -0.305 2.249 7.797 -3.026
C5 0.456 0.755 -0.023 2.004 -1.816 5.255
C6 1.438 1.584 -1.011 -6.862 -14.222 -3.146
O7 1.488 0.913 -2.027 2.138 1.304 -0.802
O8 1.630 2.667 -0.699 3.210 12.124 3.584
N9 -0.614 1.719 0.538 -5.150 0.529 0.827
O10 -0.285 2.906 1.148 -0.653 -5.016 -2.849
O11 -1.929 1.294 0.383 6.409 2.384 0.844
H12 -0.349 -3.482 0.508 3.989 -6.727 3.522
H13 -1.867 -2.717 0.244 -6.639 -0.399 1.089
H14 -0.664 -2.799 -1.098 -0.930 -0.506 3.473
H15 -0.028 -0.789 -1.283 -0.271 -1.130 -1.138
H16 1.104 0.542 0.972 -1.452 0.850 -1.844
H17 1.246 2.956 0.197 0.031 -0.365 -0.883